**Vibrations (calculated, gas phase, harmonic)**

CP(C)c1cnc2c(CCc3cc[nH]n3)cnnc2c1, C14H16N5P:

Vibrational wavenumbers, cm⁻¹: 14, 19, 31, 39, 59, 97, 111, 140, 170, 178, 205, 227, 253, 269, 271, 305, 331, 345, 367, 415, 448, 471, 511, 519, 530, 580, 623, 636, 653, 668, 685, 691, 708, 721, 733, 767, 828, 834, 863, 874, 885, 907, 910, 933, 939, 946, 954, 966, 974, 977, 1005, 1018, 1063, 1068, 1102, 1106, 1118, 1150, 1194, 1227, 1238, 1261, 1287, 1295, 1313, 1318, 1332, 1359, 1373, 1403, 1406, 1410, 1433, 1467, 1470, 1478, 1482, 1484, 1484, 1494, 1514, 1525, 1572, 1584, 1614, 1634, 3029, 3031, 3058, 3064, 3109, 3119, 3121, 3122, 3128, 3131, 3136, 3193, 3200, 3260, 3278, 3688
Zero-point energy: 179.5 kcal/mol
Entropy at 298.15 K (vibrations below 60 cm^-1 counted as 60): 579.6 J/(mol K)
Rotational constants (GHz): 0.659, 0.160, 0.154

CP(C)c1cnc2c([Si](C)(C)C)cccc2c1, C14H20NPSi:

Vibrational wavenumbers, cm⁻¹: 31, 41, 57, 80, 90, 141, 148, 155, 159, 170, 185, 195, 199, 201, 208, 208, 227, 233, 268, 291, 319, 358, 390, 429, 462, 509, 545, 549, 610, 636, 654, 678, 681, 690, 698, 707, 723, 764, 773, 789, 823, 827, 830, 863, 866, 868, 885, 912, 920, 930, 944, 970, 970, 996, 1012, 1071, 1115, 1168, 1205, 1252, 1267, 1279, 1282, 1290, 1318, 1329, 1337, 1380, 1397, 1424, 1455, 1464, 1465, 1465, 1466, 1468, 1473, 1477, 1480, 1482, 1492, 1505, 1604, 1625, 1645, 3024, 3028, 3028, 3030, 3032, 3104, 3105, 3107, 3109, 3116, 3117, 3130, 3130, 3131, 3131, 3146, 3162, 3172, 3178, 3198
Zero-point energy: 189.7 kcal/mol
Entropy at 298.15 K (vibrations below 60 cm^-1 counted as 60): 599.6 J/(mol K)
Rotational constants (GHz): 0.697, 0.216, 0.182